Calculated enthalpies of isomers (gas phase, 298.15 K)

**C12H13NO (±0.6 kcal/mol)**

| isomer | relative enthalpy (kcal/mol) |
| --- | --- |
| C#CCC[C@@H](N=O)c1ccc(C)cc1 | 94.1 |
| CC#CCC(=O)Cc1ccc(N)cc1 | 39.9 |
| c1onc2cc3c(cc12)CCCCC3 | 37.5 |
| CCc1ccc2ccc(OC)nc2c1 | 0.0 |

**C5H7N5O3 (±0.6 kcal/mol)**

| isomer | relative enthalpy (kcal/mol) |
| --- | --- |
| C#C[C@@H](OCNO)Oc1nn[nH]n1 | 66.0 |
| CNC(=O)c1c([N+](=O)[O-])n[nH]c1N | 0.0 |

**C15H22N4OS (±0.9 kcal/mol)**

| isomer | relative enthalpy (kcal/mol) |
| --- | --- |
| C#C[C@@]1(C#C[C@@H]2CCNCN2)SC[C@@H]2CCN[C@@H]2N1CO | 105.5 |
| C#CC[C@@](CS)(NN)c1cncc([C@@H](C)[C@@H]2CCCO2)n1 | 70.6 |
| CC(C)(CC#C[C@@H]1CO[C@@H]2CCCC[C@H]12)Nc1nnns1 | 62.5 |
| CN(C)[C@@H]1N[C@@H]2CCN[C@@]2(NC(=O)c2ccccc2)CS1 | 0.0 |

**C7H7FN2 (±0.5 kcal/mol)**

| isomer | relative enthalpy (kcal/mol) |
| --- | --- |
| Fc1cnc(C2CC2)cn1 | 9.4 |
| Fc1ncc(C2CC2)cn1 | 5.7 |
| Fc1nccc(C2CC2)n1 | 0.0 |

**C10H11NO3 (±0.6 kcal/mol)**

| isomer | relative enthalpy (kcal/mol) |
| --- | --- |
| O=C(Cc1ccco1)O/N=C\C1CC1 | 89.6 |
| O=C(CC1CC1)O/N=C\c1ccco1 | 88.1 |
| C=C(C)/C=N/OC(=O)Cc1ccco1 | 78.1 |
| C=NOC(=O)Cc1ccc(OC)cc1 | 67.8 |
| COc1ccc(/C=N/OC(C)=O)cc1 | 58.9 |
| O=C(C[C@@H]1CO1)OCc1ccncc1 | 48.8 |
| O=C(CCc1ccccc1)O/N=C\O | 46.6 |
| Nc1ccc(CC(=O)OCC=O)cc1 | 20.9 |
| CC(=O)COC(=O)Cc1ccncc1 | 20.2 |
| CC(=O)OC(=O)Cc1ccc(N)cc1 | 3.6 |
| NC(=O)COC(=O)Cc1ccccc1 | 0.3 |
| NC(=O)CC(=O)OCc1ccccc1 | 0.0 |

**C10H15N3O3 (±0.3 kcal/mol)**

| isomer | relative enthalpy (kcal/mol) |
| --- | --- |
| C#C[C@@]12CCC[C@H]1CN[C@](OC)([N+](=O)[O-])N2 | 4.6 |
| C#C[C@@]12CCC[C@H]1CN[C@@](OC)([N+](=O)[O-])N2 | 1.2 |
| C#C[C@@]12CCC[C@@H]1CN[C@](OC)([N+](=O)[O-])N2 | 0.5 |
| C#C[C@@]12CCC[C@@H]1CN[C@@](OC)([N+](=O)[O-])N2 | 0.0 |

**C13H13ClO (±0.2 kcal/mol)**

| isomer | relative enthalpy (kcal/mol) |
| --- | --- |
| O=C(/C=C\C1CC1)Cc1ccc(Cl)cc1 | 1.5 |
| O=C(/C=C/C1CC1)Cc1ccc(Cl)cc1 | 0.0 |

**C12H17BFNO4S (±0.3 kcal/mol)**

| isomer | relative enthalpy (kcal/mol) |
| --- | --- |
| Cc1ccccc1S(=O)(=O)N[C@@H]1C[C@@H](F)[C@H](B(O)O)C1 | 1.4 |
| Cc1ccccc1S(=O)(=O)N[C@@H]1C[C@@H](F)[C@@H](B(O)O)C1 | 1.2 |
| Cc1ccccc1S(=O)(=O)N[C@H]1C[C@@H](F)[C@H](B(O)O)C1 | 1.1 |
| Cc1ccccc1S(=O)(=O)N[C@@H]1C[C@H](F)[C@H](B(O)O)C1 | 0.0 |